# Conformers (computed, gas phase, atoms numbered as in the SMILES, hydrogens last, from a machine-learned potential, ±0.1 kcal/mol)

## O=S(=O)(CC[C@H]1OCCO[C@@H]2SC[C@H]12)c1cc(Br)n[nH]1

conformer: shape | relative energy (kcal/mol)
- 1: O1-S2-C4-C5 49°; S2-C4-C5-C6 -179°; C4-C5-C6-O7 61°; O1-S2-C15-C16 172° | 0.00
- 2: O1-S2-C4-C5 51°; S2-C4-C5-C6 -171°; C4-C5-C6-O7 54°; O1-S2-C15-C16 -33° | 0.67
- 3: O1-S2-C4-C5 -66°; S2-C4-C5-C6 -179°; C4-C5-C6-O7 54°; O1-S2-C15-C16 -38° | 0.88
- 4: O1-S2-C4-C5 -68°; S2-C4-C5-C6 178°; C4-C5-C6-O7 61°; O1-S2-C15-C16 -36° | 2.10

## O=S(=O)(CCCO)[C@H]1CCN(C(F)(F)F)C1

- 1: O1-S2-C4-C5 165°; S2-C4-C5-C6 61°; C4-C5-C6-O7 -78°; C5-C6-O7-H23 80°; O1-S2-C8-C9 -49°; hydrogen bond O7-H···O3 1.93 Å | 0.00
- 2: O1-S2-C4-C5 -139°; S2-C4-C5-C6 -80°; C4-C5-C6-O7 56°; C5-C6-O7-H23 42°; O1-S2-C8-C9 -44°; hydrogen bond O7-H···O3 2.16 Å | 0.62
- 3: O1-S2-C4-C5 60°; S2-C4-C5-C6 76°; C4-C5-C6-O7 -82°; C5-C6-O7-H23 65°; O1-S2-C8-C9 -62°; hydrogen bond O7-H···O3 1.93 Å | 0.79
- 4: O1-S2-C4-C5 -23°; S2-C4-C5-C6 -65°; C4-C5-C6-O7 -52°; C5-C6-O7-H23 -168°; O1-S2-C8-C9 -173° | 1.00
- 5: O1-S2-C4-C5 179°; S2-C4-C5-C6 179°; C4-C5-C6-O7 -62°; C5-C6-O7-H23 -179°; O1-S2-C8-C9 -61° | 1.28